Electron affinities of radicals (computed, isolated molecules, 298.15 K, machine-learned potential, ±0.02 eV)

radical	anion	electron affinity (eV)
COC(=O)[CH]C(C)N=[N+]=[N-]	COC(=O)[CH-]C(C)N=[N+]=[N-]	2.229